# Bond lengths and angles of Cc1cc(S(C)(=O)=O)nc(C(F)(F)F)n1 (computed, isolated molecules, atoms numbered as in the SMILES, hydrogens last)

bond,length (Å)
C1-C2,1.493
C2:C3,1.396
C3:C4,1.380
C4-S5,1.791
S5-C6,1.759
S5=O7,1.432
S5=O8,1.430
C4:N9,1.331
N9:C10,1.325
C10-C11,1.521
C11-F12,1.325
C11-F13,1.333
C11-F14,1.333
C10:N15,1.326
N15:C2,1.338
C1-H16,1.089
C1-H17,1.088
C1-H18,1.086
C3-H19,1.079
C6-H20,1.085
C6-H21,1.086
C6-H22,1.088

angle,value (degrees)
C1-C2-C3,122.5
C1-C2-N15,117.0
C3-C2-N15,120.5
C2-C3-C4,116.5
C3-C4-S5,119.7
C3-C4-N9,123.9
S5-C4-N9,116.3
C4-S5-C6,102.9
C4-S5-O7,106.4
C4-S5-O8,107.3
C6-S5-O7,109.5
C6-S5-O8,108.9
O7-S5-O8,120.5
C4-N9-C10,114.3